Dissociation curves of C=C[C@@H](N)O and CC(=O)O, O···H, computed (gas phase, molecules kept rigid in the shapes that they have in contact, zero with the same shapes far apart, machine-learned potential, ±0.4 kJ/mol):

distance (Å),interaction energy (kJ/mol)
1.35,-13.8
1.55,-45.8
1.75,-52.5
1.95,-49.1
2.15,-42.4
2.45,-31.9
2.75,-23.4
3.25,-13.9
3.75,-8.6
4.75,-3.7
5.75,-1.8
7.75,-0.6